Reaction thermochemistry (computed, gas phase, 298.15 K, from a machine-learned potential, ±0.03 eV)

reaction,reaction enthalpy (eV),ΔG (eV),log10 K
CC(CCBr)N(C)C + ClCl -> CN(C)C(C)(Cl)CCBr + Cl,-1.547,-1.519,25.7
CC(CCBr)N(C)C + C -> CCCBr + CCN(C)C,0.191,0.080,-1.3
CC(CCBr)N(C)C + ClCl -> CN(C)C(CCl)CCBr + Cl,-1.170,-1.175,19.9
CC(CCBr)N(C)C + C -> CBr + CCC(C)N(C)C,0.244,0.170,-2.9
CC(CCBr)[N+](=O)[O-] -> C=CC(C)[N+](=O)[O-] + Br,0.791,0.312,-5.3
CC(CCBr)[N+](=O)[O-] + ClCl -> O=[N+]([O-])C(CCl)CCBr + Cl,-1.100,-1.079,18.2
CC(CCBr)[N+](=O)[O-] + C -> CC + O=[N+]([O-])CCCBr,0.278,0.234,-4.0
CC(CCBr)[N+](=O)[O-] + ClCl -> CC(Cl)(CCBr)[N+](=O)[O-] + Cl,-1.076,-1.048,17.7